Vibrations (calculated, isolated molecules, harmonic):

NCc1nccc([SiH3])n1, C5H9N3Si:

Harmonic vibrations (cm^-1): 24, 88, 125, 142, 156, 225, 260, 386, 407, 442, 495, 616, 658, 677, 697, 786, 857, 869, 917, 937, 948, 958, 962, 1005, 1008, 1106, 1150, 1179, 1188, 1217, 1286, 1375, 1396, 1401, 1462, 1481, 1586, 1608, 1680, 2256, 2271, 2276, 3045, 3104, 3170, 3205, 3506, 3582
Zero-point energy: 86.0 kcal/mol
Entropy at 298.15 K (vibrations below 60 cm^-1 counted as 60): 406.5 J/(mol K)
Rotational constants (GHz): 2.080, 1.026, 0.700

N#CC[C@](O)(C#N)C1CCC1, C8H10N2O:

Harmonic vibrations (cm^-1): 54, 91, 102, 113, 165, 176, 192, 289, 319, 333, 364, 399, 428, 505, 572, 594, 651, 730, 796, 866, 905, 926, 943, 949, 979, 1010, 1040, 1066, 1127, 1150, 1191, 1213, 1260, 1267, 1269, 1279, 1290, 1300, 1349, 1364, 1400, 1466, 1486, 1493, 1520, 2284, 2305, 3058, 3062, 3077, 3080, 3082, 3122, 3128, 3131, 3146, 3816
Zero-point energy: 106.2 kcal/mol
Entropy at 298.15 K (vibrations below 60 cm^-1 counted as 60): 434.4 J/(mol K)
Rotational constants (GHz): 1.393, 0.973, 0.732

N#CC/C=C\C(=O)CO, C6H7NO2:

Harmonic vibrations (cm^-1): 17, 87, 104, 126, 187, 263, 313, 351, 370, 424, 468, 562, 578, 698, 738, 882, 927, 979, 1011, 1020, 1046, 1098, 1172, 1232, 1252, 1258, 1313, 1321, 1435, 1443, 1465, 1492, 1674, 1743, 2304, 3004, 3034, 3072, 3108, 3173, 3191, 3722
Zero-point energy: 76.7 kcal/mol
Entropy at 298.15 K (vibrations below 60 cm^-1 counted as 60): 401.2 J/(mol K)
Rotational constants (GHz): 6.649, 0.633, 0.582

CN(C)[C@H]1COCO1, C5H11NO2:

Harmonic vibrations (cm^-1): 80, 112, 206, 233, 251, 278, 316, 394, 452, 560, 732, 777, 805, 936, 968, 983, 1053, 1064, 1076, 1101, 1120, 1143, 1189, 1193, 1220, 1247, 1281, 1318, 1349, 1365, 1426, 1432, 1444, 1479, 1489, 1503, 1509, 1522, 1531, 1553, 2979, 2993, 2997, 3025, 3077, 3084, 3093, 3121, 3124, 3140, 3151
Zero-point energy: 105.0 kcal/mol
Entropy at 298.15 K (vibrations below 60 cm^-1 counted as 60): 367.8 J/(mol K)
Rotational constants (GHz): 3.874, 1.629, 1.495

CSC[SiH2][Si](C)(C)C, C5H16SSi2:

Harmonic vibrations (cm^-1): 30, 45, 63, 98, 120, 147, 156, 169, 177, 178, 192, 200, 203, 222, 293, 414, 454, 603, 633, 652, 686, 705, 707, 735, 749, 764, 776, 809, 833, 865, 866, 891, 948, 976, 984, 1090, 1156, 1282, 1284, 1293, 1354, 1441, 1457, 1462, 1463, 1469, 1471, 1474, 1480, 1489, 2205, 2219, 3021, 3022, 3024, 3025, 3039, 3080, 3103, 3105, 3107, 3111, 3114, 3122, 3127, 3141
Zero-point energy: 122.3 kcal/mol
Entropy at 298.15 K (vibrations below 60 cm^-1 counted as 60): 503.3 J/(mol K)
Rotational constants (GHz): 1.883, 0.619, 0.567